Calculated forces (±0.009 eV/Å), one bond to hydrogen stretched or pressed. Atoms in the order of the SMILES, hydrogens last

| molecule | bond | relaxed length (Å) | length (Å) | force on H, away from its neighbour (eV/Å) | energy above the relaxed shape (eV) |
| --- | --- | --- | --- | --- | --- |
| CN(/C=C/[SiH3])Cc1ccccc1 | C3–H16 | 1.086 | 1.194 | -2.707 | 0.163 |